# Conformers of Fc1ncnn1CNc1ccc2ccc(OC(F)(F)F)cc2n1 (calculated, gas phase, atoms numbered as in the SMILES, hydrogens last, from a machine-learned potential, ±0.4 kJ/mol)

conformer: shape, relative energy (kJ/mol)
- 1: N5-N6-C7-N8 -60°; N6-C7-N8-C9 -66°; C7-N8-C9-C10 169°; C14-C15-O16-C17 -178°; C15-O16-C17-F18 -62°, 0.0
- 2: N5-N6-C7-N8 -59°; N6-C7-N8-C9 -65°; C7-N8-C9-C10 167°; C14-C15-O16-C17 -92°; C15-O16-C17-F18 -62°, 1.0
- 3: N5-N6-C7-N8 -60°; N6-C7-N8-C9 -66°; C7-N8-C9-C10 169°; C14-C15-O16-C17 0°; C15-O16-C17-F18 -180°, 2.8
- 4: N5-N6-C7-N8 64°; N6-C7-N8-C9 174°; C7-N8-C9-C10 168°; C14-C15-O16-C17 176°; C15-O16-C17-F18 -59°, 12.0